## Geometry and vibrations, calculated (gas phase, Å, at the energy minimum)

### COc1ccc2nc(C)c(/C=C\S(N)(=O)=O)cc2c1F, C13H13FN2O3S

33
COc1ccc2nc(C)c(/C=C\S(N)(=O)=O)cc2c1F
C 2.9616 0.2295 -0.4944
C -3.0642 -1.2333 1.6641
C 1.9038 2.1190 -1.5891
C 3.0998 3.5268 -3.0609
O -4.0136 0.2999 -0.1860
H -4.6643 -2.8297 -0.6750
C 0.6126 0.7076 -0.0832
N -4.8470 -2.0254 -0.0927
H 3.8254 -0.3909 -0.3072
H 2.8825 4.4060 -3.6572
H 1.6011 -3.1097 2.4946
N 1.7275 -1.1684 0.9946
H 3.4305 2.7177 -3.7137
H -1.6966 -1.3110 3.1963
H 0.3617 -2.3848 3.5305
H 3.8858 3.7609 -2.3415
H -0.1215 -3.4022 2.1800
C -1.8195 -1.1107 2.1373
H -1.4784 0.9623 0.4153
C 0.6119 -2.6636 2.5055
H -3.8952 -1.4616 2.3150
F -0.3571 2.5615 -1.1676
C 0.6041 -1.4682 1.5993
S -3.5357 -1.0364 -0.0167
C 1.7550 -0.0934 0.1537
C -0.6063 -0.7236 1.4049
O 1.8876 3.1974 -2.4080
H 3.9685 1.5366 -1.8324
C -0.5911 0.3640 0.5724
C 3.0335 1.3079 -1.3451
H -5.6669 -1.5112 -0.3805
O -2.5188 -1.5753 -0.8592
C 0.7232 1.8021 -0.9533

Frequencies (harmonic, cm-1): 26, 30, 36, 62, 80, 108, 122, 153, 182, 192, 205, 223, 238, 251, 271, 285, 325, 341, 354, 376, 407, 427, 442, 469, 484, 503, 528, 549, 569, 598, 615, 623, 661, 667, 698, 718, 739, 764, 783, 807, 833, 865, 901, 953, 961, 964, 983, 1018, 1057, 1070, 1095, 1132, 1142, 1182, 1185, 1201, 1206, 1215, 1255, 1266, 1309, 1350, 1378, 1384, 1402, 1406, 1412, 1452, 1480, 1486, 1494, 1509, 1515, 1517, 1544, 1592, 1609, 1654, 1665, 1683, 3024, 3036, 3094, 3097, 3148, 3158, 3163, 3198, 3208, 3212, 3225, 3538, 3652
Zero-point energy: 651.9 kJ/mol
Entropy at 298.15 K (vibrations below 60 cm^-1 counted as 60): 583.8 J/(mol K)
Rotational constants (GHz): 0.529, 0.194, 0.153

### [N-]=[N+]=C[C@H]1C[C@H]([N+](=O)[O-])CO1, C5H7N3O3

18
[N-]=[N+]=C[C@H]1C[C@H]([N+](=O)[O-])CO1
C 0.0383 -0.1416 -1.0223
N 2.0149 -1.3776 -0.1255
O 3.2082 -1.5198 -0.3384
C -2.2231 0.6753 -0.2697
O -0.1784 1.1276 0.9026
H -0.1383 -1.1097 -1.4820
H 1.8024 1.5430 1.1033
H 2.1540 0.4786 -1.0147
H 1.3029 -0.0296 1.7723
O 1.2704 -2.2355 0.3256
N -3.2724 0.3782 0.4414
H -0.0737 0.6382 -1.7745
N -4.1879 0.0853 1.0458
C 1.1596 0.6811 0.9534
C -0.9056 0.1482 0.1433
H -1.0349 -0.7530 0.7504
C 1.4238 -0.0294 -0.3966
H -2.3603 1.4408 -1.0142

Frequencies (harmonic, cm-1): 29, 36, 68, 121, 185, 251, 288, 314, 374, 454, 500, 513, 547, 625, 714, 724, 744, 872, 886, 953, 983, 1021, 1091, 1103, 1112, 1137, 1196, 1225, 1254, 1284, 1310, 1333, 1338, 1361, 1392, 1415, 1464, 1476, 1514, 1614, 2140, 3031, 3032, 3079, 3137, 3150, 3163, 3241
Zero-point energy: 351.7 kJ/mol
Entropy at 298.15 K (vibrations below 60 cm^-1 counted as 60): 420.5 J/(mol K)
Rotational constants (GHz): 2.892, 0.562, 0.529

### [N-]=[N+]=C[C@H]1C[C@@H]([N+](=O)[O-])CO1, C5H7N3O3

18
[N-]=[N+]=C[C@H]1C[C@@H]([N+](=O)[O-])CO1
H -0.3418 2.0807 1.1875
H 1.8500 0.8278 -0.0459
H 0.2093 1.4096 -1.5546
O 0.4120 0.1421 1.2654
O -3.2291 -0.3293 0.4751
C -1.2845 0.7364 -0.1885
C 1.6119 -1.2580 -0.2697
H -1.3507 0.8586 2.0043
N 2.8600 -1.4705 0.0304
O -1.6939 -1.5707 -0.4195
C -0.6728 1.0360 1.1742
C 1.0439 0.0890 -0.0302
N -2.1379 -0.4978 -0.0453
C -0.0581 0.4872 -1.0435
N 3.9614 -1.6344 0.2590
H -0.2277 -0.2851 -1.7859
H 1.0095 -2.1279 -0.4693
H -1.9613 1.5063 -0.5435

Frequencies (harmonic, cm-1): 34, 45, 63, 144, 176, 286, 306, 354, 379, 468, 519, 535, 553, 605, 652, 744, 828, 849, 886, 945, 964, 1014, 1028, 1095, 1121, 1134, 1188, 1229, 1249, 1267, 1318, 1322, 1331, 1352, 1376, 1410, 1457, 1481, 1518, 1611, 2135, 3005, 3029, 3092, 3140, 3149, 3160, 3244
Zero-point energy: 351.7 kJ/mol
Entropy at 298.15 K (vibrations below 60 cm^-1 counted as 60): 416.9 J/(mol K)
Rotational constants (GHz): 2.632, 0.646, 0.595

### C=CCC/N=C/CC#N, C7H10N2

19
C=CCC/N=C/CC#N
H 1.1344 1.7719 -2.0043
H 1.6787 -0.5790 -0.0731
H -1.6960 -0.1802 2.5953
H -2.7973 -0.4165 -0.7751
C -1.3994 0.0171 1.5631
H -2.3751 -2.2090 -0.9401
N 0.4028 1.0199 0.2643
C 1.2126 0.3442 -0.4316
N 4.1595 0.8503 -2.1664
C 0.0539 0.4953 1.5721
C 1.5634 0.7884 -1.8266
H 0.7157 -0.3269 1.8724
H 0.1633 1.3044 2.2930
C -2.2850 -1.2863 -0.3853
H 1.1400 0.0905 -2.5511
H -2.0327 0.8178 1.1808
C -1.5782 -1.2204 0.7419
C 3.0120 0.8306 -2.0294
H -1.0723 -2.1121 1.1001

Frequencies (harmonic, cm-1): 25, 57, 86, 93, 124, 243, 275, 337, 358, 414, 431, 509, 573, 660, 825, 870, 888, 941, 953, 989, 1008, 1019, 1040, 1071, 1106, 1176, 1234, 1254, 1262, 1310, 1323, 1354, 1374, 1401, 1457, 1463, 1484, 1507, 1695, 1731, 2300, 2986, 3034, 3042, 3059, 3093, 3098, 3131, 3136, 3147, 3237
Zero-point energy: 413.8 kJ/mol
Entropy at 298.15 K (vibrations below 60 cm^-1 counted as 60): 417.8 J/(mol K)
Rotational constants (GHz): 3.600, 0.687, 0.615

### C=CCC/N=C\CC#N, C7H10N2

19
C=CCC/N=C\CC#N
C -1.2415 1.3437 0.3208
H -0.6323 -0.4399 1.3761
H 0.2277 -3.2231 -0.7540
N -0.3481 1.6037 -0.5383
N -3.3559 0.2138 2.8117
C 0.4419 -1.1811 -1.2346
H 1.1958 0.7047 0.6454
H -0.6180 -1.0493 -1.4232
H 1.6766 1.9503 -0.5100
H 1.9463 -2.5491 -0.6800
H -2.2421 1.7255 0.1356
C 1.0046 1.1068 -0.3540
H 2.3561 -0.2532 -1.3133
C -2.3329 0.3479 2.2908
C 1.3064 0.0301 -1.3985
H -0.3714 1.0460 2.2779
C -1.0600 0.5377 1.6016
C 0.8935 -2.3797 -0.8665
H 1.1532 0.4652 -2.3875

Frequencies (harmonic, cm-1): 26, 61, 83, 111, 155, 229, 287, 338, 355, 417, 500, 529, 600, 680, 786, 850, 868, 944, 968, 971, 997, 1028, 1035, 1059, 1084, 1158, 1235, 1247, 1274, 1304, 1319, 1360, 1375, 1418, 1459, 1460, 1484, 1520, 1692, 1710, 2302, 3020, 3045, 3056, 3089, 3098, 3102, 3126, 3141, 3154, 3235
Zero-point energy: 414.8 kJ/mol
Entropy at 298.15 K (vibrations below 60 cm^-1 counted as 60): 413.7 J/(mol K)
Rotational constants (GHz): 2.612, 0.862, 0.700

### C#CCOC(=O)c1cccc(CC)c1, C12H12O2

26
C#CCOC(=O)c1cccc(CC)c1
C -0.3424 4.1511 0.1647
H -1.5821 0.9910 0.5604
C -1.3245 -3.5923 -1.0795
C 0.3548 1.8624 0.9268
C -0.1764 3.2037 1.3517
C -0.5507 -4.7655 -1.4615
C -0.5099 0.8462 0.5319
O -2.1960 -1.2744 -0.2986
H 0.6206 -6.6092 -2.0609
H -1.9301 -3.2347 -1.9105
H -0.7258 5.1181 0.4873
H 2.4143 2.4023 1.1806
C 0.0692 -5.7469 -1.7796
H -1.0352 3.7343 -0.5655
O -0.4028 -2.5667 -0.6839
H 1.7339 -1.5673 -0.2824
H -1.1367 3.0710 1.8515
C -0.9983 -1.4198 -0.3037
H 0.5042 3.6463 2.0804
H 3.2952 0.2314 0.4120
C -0.0154 -0.3823 0.0978
H 0.6121 4.3110 -0.3356
C 1.3587 -0.6121 0.0513
C 1.7287 1.6219 0.8742
C 2.2279 0.3984 0.4417
H -1.9934 -3.8177 -0.2506

Frequencies (harmonic, cm-1): 24, 26, 66, 76, 103, 135, 167, 203, 227, 283, 297, 315, 320, 383, 434, 450, 511, 565, 583, 646, 678, 686, 708, 766, 790, 794, 829, 901, 934, 952, 992, 995, 1003, 1018, 1020, 1037, 1073, 1094, 1124, 1139, 1188, 1227, 1267, 1274, 1310, 1332, 1345, 1363, 1407, 1413, 1479, 1496, 1501, 1504, 1514, 1523, 1634, 1658, 1776, 2191, 3038, 3046, 3072, 3086, 3116, 3120, 3120, 3170, 3187, 3198, 3222, 3464
Zero-point energy: 547.8 kJ/mol
Entropy at 298.15 K (vibrations below 60 cm^-1 counted as 60): 490.4 J/(mol K)
Rotational constants (GHz): 1.821, 0.302, 0.266